Proton affinities (computed, gas phase, 298.15 K, ±2 kJ/mol):

**O=Cc1ccnc(F)n1**

ion formed	atom	proton affinity (kJ/mol)
O=Cc1ccnc(F)[nH+]1	N	836
O=Cc1cc[nH+]c(F)n1	N	830
[OH+]=Cc1ccnc(F)n1	O	775

**O=Cc1ccnc(O)n1**

ion formed	atom	proton affinity (kJ/mol)
O=Cc1ccnc(O)[nH+]1	N	883
O=Cc1cc[nH+]c(O)n1	N	875
Oc1nccc(C=[OH+])n1	O	805
O=Cc1ccnc([OH2+])n1	O	709

**O=Cc1ccnc(S)n1**

ion formed	atom	proton affinity (kJ/mol)
O=Cc1ccnc(S)[nH+]1	N	880
O=Cc1cc[nH+]c(S)n1	N	871
[OH+]=Cc1ccnc(S)n1	O	803
O=Cc1ccnc([SH2+])n1	S	746

**O=Cc1nccc(O)n1**

ion formed	atom	proton affinity (kJ/mol)
O=Cc1nc(O)cc[nH+]1	N	903
O=Cc1nccc(O)[nH+]1	N	874
Oc1ccnc(C=[OH+])n1	O	821
O=Cc1nccc([OH2+])n1	O	678

**OCc1nccc(O)n1**

ion formed	atom	proton affinity (kJ/mol)
OCc1nc(O)cc[nH+]1	N	935
OCc1nccc(O)[nH+]1	N	902
OCc1nccc([OH2+])n1	O	693

**Oc1ccnc(Cl)n1**

ion formed	atom	proton affinity (kJ/mol)
Oc1cc[nH+]c(Cl)n1	N	889
Oc1ccnc(Cl)[nH+]1	N	855
[OH2+]c1ccnc(Cl)n1	O	677